Calculated reaction enthalpies from bond strengths (gas phase, 298.15 K, bond dissociation enthalpies in kcal/mol, machine-learned potential, ±0.5 kcal/mol)

OCC=C=CCB(O)O + CCl -> CC=C=CCO + OB(O)CCl
Broken: C-C in OCC=C=CCB(O)O 78.6, C-Cl in CCl 83.6
Formed: C-C in CC=C=CCO 80.0, C-Cl in OB(O)CCl 81.1
ΔH = 162.2 - 161.1 = 1.1 kcal/mol